# Calculated bonds broken and formed (isolated molecules, 298.15 K, bond dissociation enthalpies in kcal/mol, machine-learned potential, ±0.5 kcal/mol)

N#CCC=NCC(=O)O + O -> O=C(O)O + CN=CCC#N
Broken: C-C in N#CCC=NCC(=O)O 78.5, O-H in O 118.6
Formed: C-O in O=C(O)O 111.2, C-H in CN=CCC#N 89.3
ΔH = 197.1 - 200.5 = -3.4 kcal/mol